**Calculated electron affinities of radicals (gas phase, 298.15 K, ±2 kJ/mol)**

| radical | anion | electron affinity (kJ/mol) |
| --- | --- | --- |
| O=C(C[N+](=O)[O-])c1cccc([S])c1 | O=C(C[N+](=O)[O-])c1cccc([S-])c1 | 295.3 |